**Enthalpies of isomers of C4H10N2O4S, calculated (gas phase, 298.15 K, ±0.02 eV)**

| isomer | relative enthalpy (eV) |
| --- | --- |
| COC(=O)CNS(=O)(=O)CN | 0.435 |
| COCNS(=O)(=O)CC(N)=O | 0.365 |
| CC(=O)NCS(=O)(=O)NCO | 0.000 |